Electron affinities of radicals, computed (isolated molecules, 298.15 K, ±0.5 kcal/mol):

radical: anion | electron affinity (kcal/mol)
- CSC1CC[C](C(=O)O)C1: CSC1CC[C-](C(=O)O)C1 | 38.1
- [CH2]C(=O)OCOCCc1ccccc1: [CH2-]C(=O)OCOCCc1ccccc1 | 50.1
- CSC1CCC(C([O])=O)C1: CSC1CCC(C(=O)[O-])C1 | 82.5